## Conformers, computed (gas phase, atoms numbered as in the SMILES, hydrogens last, from a machine-learned potential, ±0.1 kcal/mol)

### CC(=O)NCc1cnc2c(c1)[C@H]1CCCCC[C@H]1CC2

conformer: shape | ΔE (kcal/mol)
- 1: C1-C2-N4-C5 178°; C2-N4-C5-C6 -90°; N4-C5-C6-C7 -110° | 0.00
- 2: C1-C2-N4-C5 176°; C2-N4-C5-C6 -90°; N4-C5-C6-C7 -109° | 0.43
- 3: C1-C2-N4-C5 -178°; C2-N4-C5-C6 98°; N4-C5-C6-C7 -66° | 1.13
- 4: C1-C2-N4-C5 -174°; C2-N4-C5-C6 92°; N4-C5-C6-C7 -78° | 1.14
- 5: C1-C2-N4-C5 -177°; C2-N4-C5-C6 -162°; N4-C5-C6-C7 -104° | 1.19

### CC(=O)NCc1coc([C@H]([C@H](O)[C@H](C)CO)C(F)(F)CN)c1CN

- 1: C1-C2-N4-C5 -174°; C2-N4-C5-C6 77°; N4-C5-C6-C7 -87°; O8-C9-C10-C11 49°; C9-C10-C11-O12 -179°; hydrogen bond O12-H···N21 1.95 Å; hydrogen bond O16-H···O12 1.95 Å | 0.00
- 2: C1-C2-N4-C5 -171°; C2-N4-C5-C6 77°; N4-C5-C6-C7 -79°; O8-C9-C10-C11 60°; C9-C10-C11-O12 162°; hydrogen bond N24-H···O16 2.23 Å | 1.95
- 3: C1-C2-N4-C5 179°; C2-N4-C5-C6 -110°; N4-C5-C6-C7 -116°; O8-C9-C10-C11 -92°; C9-C10-C11-O12 84°; hydrogen bond O16-H···N24 1.97 Å; hydrogen bond N24-H···O3 2.10 Å | 2.20
- 4: C1-C2-N4-C5 178°; C2-N4-C5-C6 -112°; N4-C5-C6-C7 -125°; O8-C9-C10-C11 84°; C9-C10-C11-O12 87°; hydrogen bond O12-H···O16 1.81 Å | 3.19
- 5: C1-C2-N4-C5 -26°; C2-N4-C5-C6 -118°; N4-C5-C6-C7 -107°; O8-C9-C10-C11 59°; C9-C10-C11-O12 153°; hydrogen bond N4-H···O16 2.07 Å; hydrogen bond O16-H···O3 2.19 Å | 3.33

### CC(=O)NCc1coc([C@H]([C@H](O)[C@@H](C)CO)C(F)(F)CN)c1CN

- 1: C1-C2-N4-C5 -171°; C2-N4-C5-C6 103°; N4-C5-C6-C7 -110°; O8-C9-C10-C11 -132°; C9-C10-C11-O12 -87°; hydrogen bond N4-H···N24 2.09 Å | 0.00
- 2: C1-C2-N4-C5 176°; C2-N4-C5-C6 -83°; N4-C5-C6-C7 -72°; O8-C9-C10-C11 -124°; C9-C10-C11-O12 175° | 0.83
- 3: C1-C2-N4-C5 -172°; C2-N4-C5-C6 76°; N4-C5-C6-C7 -91°; O8-C9-C10-C11 -128°; C9-C10-C11-O12 169°; hydrogen bond O16-H···O12 1.98 Å | 1.21
- 4: C1-C2-N4-C5 -179°; C2-N4-C5-C6 -93°; N4-C5-C6-C7 8°; O8-C9-C10-C11 47°; C9-C10-C11-O12 171°; hydrogen bond O16-H···O12 1.99 Å | 1.46
- 5: C1-C2-N4-C5 -179°; C2-N4-C5-C6 -153°; N4-C5-C6-C7 121°; O8-C9-C10-C11 60°; C9-C10-C11-O12 -70°; hydrogen bond N4-H···N24 2.07 Å; hydrogen bond O12-H···N21 1.85 Å | 2.03